# Reaction energies, calculated (gas phase, 298.15 K, from a machine-learned potential, ±0.03 eV)

reaction	type	heat of reaction (eV)
COc1c[nH]c(N)n1 + nitric acid, O[N+](=O)[O-] -> COc1nc(N)[nH]c1[N+](=O)[O-] + water, O	nitration of the aromatic ring with nitric acid	-1.387
COc1c[nH]c(N)n1 + chlorine, ClCl -> Nc1nc(OCCl)c[nH]1 + hydrogen chloride, Cl	chlorination of a saturated carbon	-1.364
c1cc(C2CCC2)no1 + chlorine, ClCl -> Clc1conc1C1CCC1 + hydrogen chloride, Cl	chlorination of the aromatic ring	-1.087
c1cc(C2CCC2)no1 + nitric acid, O[N+](=O)[O-] -> O=[N+]([O-])c1cc(C2CCC2)no1 + water, O	nitration of the aromatic ring with nitric acid	-0.937